Deprotonation enthalpies of O=C(O)C1C=C1, calculated (gas phase, 298.15 K, machine-learned potential, ±0.018 eV):

ion formed: atom; deprotonation enthalpy (eV)
- O=C([O-])C1C=C1: O; 15.089
- O=C(O)[C-]1C=C1: C; 17.046